Calculated bond dissociation enthalpies of FC(F)(F)CN=CCS (isolated molecules, 298.15 K, machine-learned potential, ±2 kJ/mol)

| bond | radicals formed | bond dissociation enthalpy (kJ/mol) |
| --- | --- | --- |
| C-F | [F] + F[C](F)CN=CCS | 533.1 |
| C-C | F[C](F)F + [CH2]N=CCS | 364.4 |
| C-N | [CH2]C(F)(F)F + [N]=CCS | 322.5 |
| C-C | [CH]=NCC(F)(F)F + [CH2]S | 357.4 |
| C-S | [CH2]C=NCC(F)(F)F + [SH] | 267.8 |
| C-H | FC(F)(F)[CH]N=CCS + [H] | 378.0 |
| C-H | FC(F)(F)CN=[C]CS + [H] | 415.9 |
| C-H | FC(F)(F)CN=C[CH]S + [H] | 353.7 |
| S-H | FC(F)(F)CN=CC[S] + [H] | 367.7 |